Calculated effects of one substituent (isolated molecules)

Length of the C#C bond:

substituent: molecule | length of the C#C bond (Å)
carboxymethyl: CCC#CCC(=O)O | 1.205
H: C#CCC | 1.205
chloromethyl: CCC#CCCl | 1.206
methyl: CC#CCC | 1.206
2-oxopropyl: CCC#CCC(C)=O | 1.207
methoxymethyl: CCC#CCOC | 1.207
ethyl: CCC#CCC | 1.207
2-hydroxyethyl: CCC#CCCO | 1.208
ethynyl: C#CC#CCC | 1.211
trimethylsilyl: CCC#C[Si](C)(C)C | 1.216

Length of the C-C bond:

substituent: molecule | length of the C-C bond (Å)
H: CC(=N)CCl | 1.500
ethyl: CCCC(=N)CCl | 1.505
allyl: C=CCCC(=N)CCl | 1.505
aminomethyl: N=C(CCl)CCN | 1.509
cyclopropyl: N=C(CCl)CC1CC1 | 1.510
carbamoyl: N=C(CCl)CC(N)=O | 1.511
propynyl: CC#CCC(=N)CCl | 1.514

nitro: O=CCC[N+](=O)[O-] | 1.506
chloro: O=CCCCl | 1.511
formyl: O=CCCC=O | 1.513
H: CCC=O | 1.516
methylsulfonyl: CS(=O)(=O)CCC=O | 1.517
methyl: CCCC=O | 1.517
carboxymethyl: O=CCCCC(=O)O | 1.520
cyclobutyl: O=CCCC1CCC1 | 1.520
4-methylphenyl: Cc1ccc(CCC=O)cc1 | 1.523
ethynyl: C#CCCC=O | 1.524
carbamoyl: NC(=O)CCC=O | 1.524
4-chlorophenyl: O=CCCc1ccc(Cl)cc1 | 1.527